Calculated conformers (gas phase, atoms numbered as in the SMILES, hydrogens last, from a machine-learned potential, ±0.1 kcal/mol)

O=[N+]([O-])CCc1cccc(C2CC2)c1:

conformer: shape | energy above the lowest (kcal/mol)
- 1: O1-N2-C4-C5 -123°; N2-C4-C5-C6 62°; C4-C5-C6-C7 88°; C9-C10-C11-C12 147° | 0.00
- 2: O1-N2-C4-C5 -89°; N2-C4-C5-C6 -180°; C4-C5-C6-C7 -90°; C9-C10-C11-C12 35° | 0.66
- 3: O1-N2-C4-C5 -85°; N2-C4-C5-C6 179°; C4-C5-C6-C7 86°; C9-C10-C11-C12 -145° | 0.68
- 4: O1-N2-C4-C5 124°; N2-C4-C5-C6 -63°; C4-C5-C6-C7 -88°; C9-C10-C11-C12 132° | 1.07
- 5: O1-N2-C4-C5 -90°; N2-C4-C5-C6 -180°; C4-C5-C6-C7 -89°; C9-C10-C11-C12 -57° | 1.70

C=Cc1cccnc1OS(=O)(=O)O:

- 1: C1-C2-C3-C4 -23°; N7-C8-O9-S10 -36°; C8-O9-S10-O11 177°; O9-S10-O13-H20 -51°; hydrogen bond O13-H···N7 1.79 Å | 0.00
- 2: C1-C2-C3-C4 -17°; N7-C8-O9-S10 36°; C8-O9-S10-O11 -177°; O9-S10-O13-H20 51°; hydrogen bond O13-H···N7 1.79 Å | 0.11
- 3: C1-C2-C3-C4 -177°; N7-C8-O9-S10 -34°; C8-O9-S10-O11 176°; O9-S10-O13-H20 -51°; hydrogen bond O13-H···N7 1.78 Å | 0.51

CS(=O)(=O)[C@]12CCC[C@H]1[C@H](CCO)[C@](F)(C=O)C2:

- 1: C1-S2-C5-C6 -71°; C9-C10-C11-C12 68°; C10-C11-C12-O13 178°; C11-C12-O13-H34 64°; C10-C14-C16-O17 -92° | 0.00
- 2: C1-S2-C5-C6 -66°; C9-C10-C11-C12 64°; C10-C11-C12-O13 58°; C11-C12-O13-H34 178°; C10-C14-C16-O17 -91° | 0.24
- 3: C1-S2-C5-C6 -71°; C9-C10-C11-C12 171°; C10-C11-C12-O13 -45°; C11-C12-O13-H34 -175°; C10-C14-C16-O17 -102° | 0.76
- 4: C1-S2-C5-C6 -72°; C9-C10-C11-C12 63°; C10-C11-C12-O13 167°; C11-C12-O13-H34 167°; C10-C14-C16-O17 -96° | 0.94
- 5: C1-S2-C5-C6 -70°; C9-C10-C11-C12 153°; C10-C11-C12-O13 177°; C11-C12-O13-H34 -62°; C10-C14-C16-O17 -86° | 1.23

CS(=O)(=O)[C@]12CCC[C@H]1[C@H](CCO)[C@@](F)(C=O)C2:

- 1: C1-S2-C5-C6 -58°; C9-C10-C11-C12 61°; C10-C11-C12-O13 58°; C11-C12-O13-H34 172°; C10-C14-C16-O17 68° | 0.00
- 2: C1-S2-C5-C6 -179°; C9-C10-C11-C12 153°; C10-C11-C12-O13 54°; C11-C12-O13-H34 69°; C10-C14-C16-O17 -132° | 0.13
- 3: C1-S2-C5-C6 178°; C9-C10-C11-C12 64°; C10-C11-C12-O13 57°; C11-C12-O13-H34 67°; C10-C14-C16-O17 59° | 0.58
- 4: C1-S2-C5-C6 -59°; C9-C10-C11-C12 -176°; C10-C11-C12-O13 -51°; C11-C12-O13-H34 173°; C10-C14-C16-O17 -125° | 0.93
- 5: C1-S2-C5-C6 178°; C9-C10-C11-C12 177°; C10-C11-C12-O13 -177°; C11-C12-O13-H34 65°; C10-C14-C16-O17 58° | 1.72

CS(=O)(=O)[C@]12CCC[C@H]1[C@@H](CCO)[C@@](F)(C=O)C2:

- 1: C1-S2-C5-C6 -70°; C9-C10-C11-C12 -74°; C10-C11-C12-O13 67°; C11-C12-O13-H34 -175°; C10-C14-C16-O17 101° | 0.00
- 2: C1-S2-C5-C6 -70°; C9-C10-C11-C12 -67°; C10-C11-C12-O13 -179°; C11-C12-O13-H34 180°; C10-C14-C16-O17 99° | 0.34
- 3: C1-S2-C5-C6 -69°; C9-C10-C11-C12 -65°; C10-C11-C12-O13 -57°; C11-C12-O13-H34 -66°; C10-C14-C16-O17 96° | 0.79
- 4: C1-S2-C5-C6 52°; C9-C10-C11-C12 -74°; C10-C11-C12-O13 66°; C11-C12-O13-H34 -179°; C10-C14-C16-O17 97° | 0.81
- 5: C1-S2-C5-C6 170°; C9-C10-C11-C12 -62°; C10-C11-C12-O13 -55°; C11-C12-O13-H34 -176°; C10-C14-C16-O17 93° | 0.90

CS(=O)(=O)[C@]12CCC[C@@H]1[C@H](CCO)[C@](F)(C=O)C2:

- 1: C1-S2-C5-C6 -58°; C9-C10-C11-C12 161°; C10-C11-C12-O13 -62°; C11-C12-O13-H34 169°; C10-C14-C16-O17 117° | 0.00
- 2: C1-S2-C5-C6 -58°; C9-C10-C11-C12 -177°; C10-C11-C12-O13 -42°; C11-C12-O13-H34 93°; C10-C14-C16-O17 96°; hydrogen bond O13-H···O17 2.25 Å | 0.20
- 3: C1-S2-C5-C6 -59°; C9-C10-C11-C12 84°; C10-C11-C12-O13 60°; C11-C12-O13-H34 58°; C10-C14-C16-O17 68° | 0.73
- 4: C1-S2-C5-C6 -85°; C9-C10-C11-C12 70°; C10-C11-C12-O13 176°; C11-C12-O13-H34 63°; C10-C14-C16-O17 -150° | 0.88
- 5: C1-S2-C5-C6 -63°; C9-C10-C11-C12 -171°; C10-C11-C12-O13 -48°; C11-C12-O13-H34 -171°; C10-C14-C16-O17 -123° | 1.33